# Calculated reaction thermochemistry (gas phase, 298.15 K, ±2 kJ/mol)

reaction	heat of reaction (kJ/mol)
OCC=CB(O)O + methane (C) = C=CB(O)O + ethanol (CCO)	24.8
COC(C)(C)CBr + chlorine (ClCl) = COC(C)(C)C(Cl)Br + hydrogen chloride (Cl)	-105.6
C=C(C)CC(=N)CN + hydrogen ([H][H]) = C=C(C)CC(N)CN	-86.1
C#CC#CCC + chlorine (ClCl) = C#CC#CC(C)Cl + hydrogen chloride (Cl)	-111.2
C=CCC(C)(OC)OC + chlorine (ClCl) = C=CCC(CCl)(OC)OC + hydrogen chloride (Cl)	-104.6
furfuryl alcohol (OCc1ccco1) + chlorine (ClCl) = OC(Cl)c1ccco1 + hydrogen chloride (Cl)	-132.3
[C-]#[N+]CC1CCC1 + hydrogen ([H][H]) = [C-]#[N+]CCCCC	-140.9
NC(=O)CC(=O)NCF + chlorine (ClCl) = NC(=O)C(Cl)C(=O)NCF + hydrogen chloride (Cl)	-93.7